## Bonds broken and formed (computed, gas phase, 298.15 K, bond dissociation enthalpies in kcal/mol, ±0.5 kcal/mol)

Nc1cncc(C2CC2)c1 + hydrogen fluoride, F → Fc1cncc(C2CC2)c1 + ammonia, N: ΔH 7.5 kcal/mol
  broken: C-N in Nc1cncc(C2CC2)c1 103.9, F-H in hydrogen fluoride, F 136.3
  formed: C-F in Fc1cncc(C2CC2)c1 125.5, N-H in ammonia, N 107.2

C=C(OCC)C1CCCC1 + hydrogen, [H][H] → methane, C + C=C(OC)C1CCCC1: ΔH -9.5 kcal/mol
  broken: C-C in C=C(OCC)C1CCCC1 89.6, H-H in hydrogen, [H][H] 104.1
  formed: C-H in methane, C 104.7, C-H in C=C(OC)C1CCCC1 98.5

CC(=O)c1ccc(N(C)C)o1 + hydrogen sulfide, S → CN(C)c1ccc(S)o1 + acetaldehyde, CC=O: ΔH 14.8 kcal/mol
  broken: C-C in CC(=O)c1ccc(N(C)C)o1 108.8, S-H in hydrogen sulfide, S 90.9
  formed: C-S in CN(C)c1ccc(S)o1 95.8, C-H in acetaldehyde, CC=O 89.1